Reaction enthalpies from bond strengths, calculated (isolated molecules, 298.15 K, bond dissociation enthalpies in kcal/mol, machine-learned potential, ±0.6 kcal/mol)

C=Cc1cccc(C(C)C)n1 + OO → CC(C)c1cccc(O)n1 + C=CO: ΔH -62.1 kcal/mol
  broken: C-C in C=Cc1cccc(C(C)C)n1 112.1, O-O in OO 50.1
  formed: C-O in CC(C)c1cccc(O)n1 114.6, C-O in C=CO 109.7

CNC(=O)OCCc1ccccc1 + Cl → CNC(=O)OCCc1cccc(Cl)c1 + [H][H]: ΔH 14.4 kcal/mol
  broken: C-H in CNC(=O)OCCc1ccccc1 112.5, Cl-H in Cl 103.0
  formed: C-Cl in CNC(=O)OCCc1cccc(Cl)c1 97.0, H-H in [H][H] 104.1